Molecules relaxed and distorted, calculated positions (Å). Atoms in the order of the SMILES, hydrogens last

# OC(O)(Cl)CS

Relaxed:
atom	x (Å)	y (Å)	z (Å)
O1	1.117	0.534	-1.074
C2	0.402	-0.421	-0.377
O3	-0.763	-0.779	-1.024
Cl4	1.501	-1.844	-0.261
C5	0.035	0.005	1.035
S6	-0.868	1.572	1.046
H7	0.657	1.371	-0.919
H8	-0.540	-0.947	-1.945
H9	-0.542	-0.780	1.514
H10	0.948	0.175	1.598
H11	-1.949	1.115	0.405

1163 meV higher:
atom	x (Å)	y (Å)	z (Å)
O1	1.167	0.621	-1.034
C2	0.413	-0.449	-0.408
O3	-0.751	-0.801	-1.020
Cl4	1.563	-1.775	-0.274
C5	0.114	0.024	1.102
S6	-0.860	1.572	1.039
H7	0.744	1.418	-0.902
H8	-0.502	-0.908	-1.954
H9	-0.544	-0.812	1.470
H10	0.909	0.141	1.543
H11	-1.968	1.127	0.394

# O=P(O)(O)Oc1cccc(B(O)O)c1

404 meV higher:
atom	x (Å)	y (Å)	z (Å)
O1	-2.248	2.617	1.928
P2	-0.929	2.788	1.271
O3	0.265	2.456	2.304
O4	-0.632	4.218	0.688
O5	-0.590	1.937	-0.011
C6	-0.573	0.522	0.057
C7	-1.504	-0.183	0.732
C8	-1.392	-1.621	0.694
C9	-0.380	-2.237	-0.069
C10	0.505	-1.454	-0.770
B11	1.671	-2.186	-1.645
O12	1.725	-3.575	-1.576
O13	2.574	-1.529	-2.396
C14	0.443	-0.090	-0.681
H15	1.140	2.570	1.920
H16	-1.305	4.832	0.858
H17	-2.277	0.322	1.286
H18	-2.081	-2.197	1.239
H19	-0.309	-3.297	-0.071
H20	2.433	-3.881	-2.070
H21	2.471	-0.591	-2.391
H22	1.142	0.533	-1.257

Relaxed:
atom	x (Å)	y (Å)	z (Å)
O1	-2.225	2.637	1.900
P2	-0.923	2.790	1.284
O3	0.252	2.473	2.288
O4	-0.603	4.215	0.687
O5	-0.602	1.922	-0.004
C6	-0.562	0.530	0.029
C7	-1.494	-0.216	0.735
C8	-1.394	-1.603	0.694
C9	-0.395	-2.222	-0.047
C10	0.535	-1.467	-0.770
B11	1.643	-2.189	-1.610
O12	1.708	-3.545	-1.553
O13	2.551	-1.540	-2.398
C14	0.437	-0.074	-0.717
H15	1.130	2.587	1.914
H16	-1.320	4.829	0.870
H17	-2.269	0.281	1.300
H18	-2.108	-2.200	1.246
H19	-0.329	-3.300	-0.074
H20	2.410	-3.892	-2.107
H21	2.440	-0.590	-2.420
H22	1.124	0.572	-1.250

# COCO/C=C\SC

Relaxed:
atom	x (Å)	y (Å)	z (Å)
C1	-0.791	-2.217	-0.994
O2	-1.261	-2.136	0.344
C3	-0.229	-2.035	1.261
O4	0.544	-0.867	1.089
C5	-0.146	0.286	1.325
C6	0.186	1.421	0.707
S7	1.478	1.511	-0.468
C8	0.995	3.043	-1.287
H9	-0.279	-1.300	-1.287
H10	-1.662	-2.370	-1.622
H11	-0.106	-3.061	-1.108
H12	-0.696	-2.039	2.247
H13	0.484	-2.855	1.159
H14	-0.941	0.234	2.059
H15	-0.324	2.336	0.972
H16	1.732	3.228	-2.063
H17	0.013	2.945	-1.743
H18	1.003	3.875	-0.588

2786 meV higher:
atom	x (Å)	y (Å)	z (Å)
C1	-0.811	-2.202	-0.966
O2	-1.260	-2.172	0.311
C3	-0.201	-2.199	1.208
O4	0.448	-0.872	1.063
C5	-0.147	0.287	1.295
C6	0.196	1.334	0.724
S7	1.481	1.556	-0.444
C8	1.066	3.054	-1.191
H9	-0.247	-1.222	-1.412
H10	-1.733	-2.374	-1.536
H11	-0.103	-3.108	-1.123
H12	-0.712	-2.135	2.282
H13	0.519	-2.758	1.219
H14	-0.966	0.147	2.041
H15	-0.266	2.354	0.954
H16	1.749	3.127	-2.062
H17	-0.019	2.910	-1.773
H18	0.942	3.837	-0.482